Reaction enthalpies from bond strengths (computed, gas phase, 298.15 K, bond dissociation enthalpies in kcal/mol, from a machine-learned potential, ±0.5 kcal/mol):

CCC1=CCCC1C(F)(F)F + methane, C → CC(F)(F)F + CCC1=CCCC1: ΔH 3.2 kcal/mol
  broken: C-C in CCC1=CCCC1C(F)(F)F 86.9, C-H in methane, C 104.7
  formed: C-C in CC(F)(F)F 102.9, C-H in CCC1=CCCC1 85.5